## Reaction enthalpies from bond strengths, calculated (isolated molecules, 298.15 K, bond dissociation enthalpies in kcal/mol, ±0.5 kcal/mol)

N#CCOCCCl + CCl → COCCCl + N#CCCl; broken O-C in N#CCOCCCl 74.7, C-Cl in CCl 83.6; formed O-C in COCCCl 83.8, C-Cl in N#CCCl 71.1; ΔH 158.3 - 154.9 = 3.4 kcal/mol

C=C=CCC1CC1 + Cl → ClC1CC1 + C=C=CC; broken C-C in C=C=CCC1CC1 85.7, Cl-H in Cl 103.0; formed C-Cl in ClC1CC1 91.7, C-H in C=C=CC 89.0; ΔH 188.7 - 180.7 = 8.0 kcal/mol